**Tautomeric equilibria, calculated (gas phase, 298.15 K, ±0.016 eV)**

tautomer A	tautomer B	ΔH (A to B) (eV)	ΔG (A to B) (eV)
NC(S)C(=O)NCS	NC(S)=C(O)NCS	0.766	0.773
NC(S)C(=O)NCS	NC(S)C(O)=NCS	0.622	0.634
NC(S)C(=O)NCS	NC(=S)C(O)NCS	0.358	0.389
NC(S)C(=O)NCS	N=C(S)C(O)NCS	0.756	0.784
C=CC1CC(S)OC1=O	C=CC1=C(O)OC(S)C1	0.742	0.728
C=C(C)C(=O)C1CC1	C=C(C)C(O)=C1CC1	0.917	0.915
CC(=O)C(=O)C(=O)O	C=C(O)C(=O)C(=O)O	0.055	0.130
Cc1nc(C(=O)O)co1	C=C1NC(C(=O)O)=CO1	1.042	1.045
N#CCC(O)C[N+](=O)[O-]	N#CCC(O)C=[N+]([O-])O	0.547	0.541
O=COC(=O)C1CCS1	O=COC(O)=C1CCS1	0.791	0.798
C#Cc1ncn[nH]1	C#Cc1nnc[nH]1	0.245	0.241
C#Cc1ncn[nH]1	C#Cc1nc[nH]n1	0.030	0.031
NC(=O)CC=C=CC=O	NC(O)=CC=C=CC=O	0.735	0.807
NC(=O)CC=C=CC=O	N=C(O)CC=C=CC=O	0.488	0.519
CC(C)C(=O)C=CCO	CC(C)=C(O)C=CCO	0.398	0.367
CC(=O)C=CC[SiH3]	C=C(O)C=CC[SiH3]	0.457	0.479
NC(=O)c1cc(F)no1	N=C(O)c1cc(F)no1	0.530	0.550